Computed reaction enthalpies from bond strengths (isolated molecules, 298.15 K, bond dissociation enthalpies in kJ/mol, from a machine-learned potential, ±3 kJ/mol):

CC(C)(C)c1cccc(C=CCS(C)(=O)=O)c1 + F -> CS(=O)(=O)CF + C=Cc1cccc(C(C)(C)C)c1: ΔH 90.7 kJ/mol
  broken: C-C in CC(C)(C)c1cccc(C=CCS(C)(=O)=O)c1 445.0, F-H in F 570.3
  formed: C-F in CS(=O)(=O)CF 456.6, C-H in C=Cc1cccc(C(C)(C)C)c1 468.0

CS(=O)(=O)COC(=O)CC(N)=O + N -> CS(=O)(=O)COC(=O)CN + NC=O: ΔH 66.1 kJ/mol
  broken: C-C in CS(=O)(=O)COC(=O)CC(N)=O 354.3, N-H in N 448.6
  formed: C-N in CS(=O)(=O)COC(=O)CN 344.2, C-H in NC=O 392.6